**Bridge cut from gallium nitride, Ga14N14, heated, 1.5 ps at each temperature, calculated**

temperature (K)  bonds left from before heating  pieces  outcome
300              100%                            1       bends but holds
700              100%                            1       bends but holds
1100             100%                            1       bends but holds
1600             100%                            1       bends but holds
2200             97%                             1       bends but holds

* * *

**Fish cut from different solids and heated, 1.5 ps at each temperature**

| cut from | atoms | 300 K | 700 K | 1100 K | 1600 K | 2200 K |
| --- | --- | --- | --- | --- | --- | --- |
| magnesium oxide | Mg18O18 | bends but holds | bends but holds | bends but holds | rearranges | rearranges |
| potassium bromide | K21Br21 | holds its shape | bends but holds | rearranges | loses its order | loses its order |
| diamond | C42H54 | holds its shape | holds its shape | holds its shape | holds its shape | holds its shape |
| silicon carbide | C18H38Si16 | holds its shape | holds its shape | holds its shape | holds its shape | holds its shape |
| silicon | H38Si34 | holds its shape | holds its shape | holds its shape | holds its shape | holds its shape |
| diamond | C41H50 | holds its shape | holds its shape | holds its shape | holds its shape | holds its shape |
| gold | Au38 | loses its shape without heat | loses its shape without heat | loses its shape without heat | loses its shape without heat | loses its shape without heat |
| germanium | Ge40H50 | holds its shape | holds its shape | holds its shape | holds its shape | holds its shape |
| table salt | Na20Cl20 | bends but holds | rearranges | rearranges | loses its order | loses its order |
| calcium oxide | Ca17O17 | bends but holds | bends but holds | bends but holds | bends but holds | rearranges |
| silicon | H40Si34 | holds its shape | holds its shape | holds its shape | holds its shape | holds its shape |
| copper | Cu36 | loses its shape without heat | loses its shape without heat | loses its shape without heat | loses its shape without heat | loses its shape without heat |
| germanium | Ge22H30 | holds its shape | holds its shape | holds its shape | holds its shape | holds its shape |
| silicon | H48Si50 | holds its shape | holds its shape | holds its shape | holds its shape | holds its shape |
| copper chloride | Cu13Cl13 | loses its shape without heat | loses its shape without heat | loses its shape without heat | loses its shape without heat | loses its shape without heat |
| silicon | H48Si41 | holds its shape | holds its shape | holds its shape | holds its shape | holds its shape |
| diamond | C33H40 | holds its shape | holds its shape | holds its shape | holds its shape | holds its shape |
| calcium oxide | Ca17O17 | bends but holds | bends but holds | bends but holds | bends but holds | bends but holds |
| silicon | H52Si41 | holds its shape | holds its shape | holds its shape | holds its shape | holds its shape |
| silicon carbide | C18H46Si18 | holds its shape | holds its shape | holds its shape | holds its shape | holds its shape |
| lithium fluoride | Li15F15 | bends but holds | rearranges | loses its order | loses its order and draws into a ball | loses its order |
| magnesium oxide | Mg19O19 | holds its shape | holds its shape | bends but holds | rearranges | rearranges |
| germanium | Ge38H50 | holds its shape | holds its shape | holds its shape | holds its shape | holds its shape |
| silicon carbide | C18H40Si15 | holds its shape | holds its shape | holds its shape | holds its shape | holds its shape |
| potassium bromide | K23Br23 | bends but holds | bends but holds | holds its shape | rearranges | loses its order and sheds a piece |
| diamond | C34H38 | holds its shape | holds its shape | holds its shape | holds its shape | holds its shape |
| calcium oxide | Ca16O16 | bends but holds | bends but holds | bends but holds | bends but holds | rearranges |
| silicon carbide | C20H42Si19 | holds its shape | holds its shape | holds its shape | holds its shape | holds its shape |
| gold | Au44 | loses its shape without heat | loses its shape without heat | loses its shape without heat | loses its shape without heat | loses its shape without heat |
| silicon | H44Si33 | holds its shape | holds its shape | holds its shape | holds its shape | holds its shape |
| cubic boron nitride | B15H38N15 | holds its shape | holds its shape | loses a piece | loses a piece | loses a piece |
| silver | Ag38 | loses its shape without heat | loses its shape without heat | loses its shape without heat | loses its shape without heat | loses its shape without heat |
| diamond | C32H38 | holds its shape | holds its shape | holds its shape | holds its shape | holds its shape |
| silicon carbide | C13H34Si15 | holds its shape | holds its shape | holds its shape | holds its shape | holds its shape |
| silver chloride | Ag16Cl16 | loses its shape without heat | loses its shape without heat | loses its shape without heat | loses its shape without heat | loses its shape without heat |
| silicon | H38Si29 | holds its shape | holds its shape | holds its shape | holds its shape | bends but holds |
| zinc sulfide | Zn12S12 | loses its shape without heat | loses its shape without heat | loses its shape without heat | loses its shape without heat | loses its shape without heat |
| silicon carbide | C15H36Si16 | holds its shape | holds its shape | holds its shape | holds its shape | holds its shape |
| potassium bromide | K20Br20 | holds its shape | holds its shape | rearranges | loses its order | loses its order and sheds a piece |

* * *

**Gate cut from potassium bromide, K13Br13, heated, 1.5 ps at each temperature**

temperature (K)  bonds left from before heating  pieces  outcome
300              100%                            1       holds its shape
700              95%                             1       bends but holds
1100             86%                             1       bends but holds
1600             70%                             2       loses a piece
2200             51%                             2       loses its order and sheds a piece

Pieces at the end of 1600 K: K8Br8 and K5Br5

* * *

**Ring cut from different solids and heated, 1.5 ps at each temperature**

| cut from | atoms | 300 K | 700 K | 1100 K | 1600 K | 2200 K |
| --- | --- | --- | --- | --- | --- | --- |
| potassium bromide | K35Br35 | loses its shape without heat | loses its shape without heat | loses its shape without heat | loses its shape without heat | loses its shape without heat |
| zinc sulfide | Zn25S25 | loses its shape without heat | loses its shape without heat | loses its shape without heat | loses its shape without heat | loses its shape without heat |
| gallium nitride | Ga18N18 | bends but holds | holds its shape | holds its shape | loses a piece | falls to pieces |
| silver chloride | Ag34Cl34 | loses its shape without heat | loses its shape without heat | loses its shape without heat | loses its shape without heat | loses its shape without heat |
| diamond | C94H112 | holds its shape | holds its shape | holds its shape | holds its shape | holds its shape |
| silicon carbide | C48H114Si43 | holds its shape | holds its shape | holds its shape | holds its shape | holds its shape |
| copper chloride | Cu16Cl16 | loses its shape without heat | loses its shape without heat | loses its shape without heat | loses its shape without heat | loses its shape without heat |
| silicon | H116Si92 | holds its shape | holds its shape | holds its shape | holds its shape | holds its shape |
| zinc oxide | Zn26O26 | loses its shape without heat | loses its shape without heat | loses its shape without heat | loses its shape without heat | loses its shape without heat |
| germanium | Ge90H106 | holds its shape | holds its shape | holds its shape | holds its shape | holds its shape |

* * *

**Rocket cut from potassium bromide, K18Br18, heated, 1.5 ps at each temperature**

temperature (K): 300, 700, 1100, 1600, 2200
bonds left from before heating: 100%, 97%, 86%, 71%, 56%
pieces: 1, 1, 1, 1, 1
outcome: bends but holds, bends but holds, bends but holds, rearranges, loses its order

* * *

**Tree cut from silicon carbide, C10H28Si11, heated, 1.5 ps at each temperature**

| temperature (K) | bonds left from before heating | pieces | outcome |
| --- | --- | --- | --- |
| 300 | 100% | 1 | holds its shape |
| 700 | 100% | 1 | holds its shape |
| 1100 | 100% | 1 | holds its shape |
| 1600 | 100% | 1 | holds its shape |
| 2200 | 100% | 1 | holds its shape |

Relaxed (Å):
Si (-2.01, -1.93, 5.03); Si (-2.01, 1.93, 3.71); C (-1.30, -2.95, 3.62); C (-1.10, -0.25, 1.98); C (-0.63, -0.88, 5.70); C (-0.63, 0.88, 3.03); C (-1.10, 0.25, 6.75); C (-1.30, 2.95, 5.11); Si (-0.30, -1.91, 2.44); Si (0.58, -2.03, 6.61); Si (-0.37, 0.17, 0.29); Si (0.40, -0.00, 4.37); Si (-0.37, -0.17, 8.45); Si (0.58, 2.03, 2.12); Si (-0.29, 1.91, 6.29); C (1.26, -1.21, 3.22); C (1.28, -0.83, 7.85); C (1.28, 0.83, 0.88); C (1.27, 1.21, 5.51); Si (2.29, -0.42, 1.85); Si (2.30, 0.42, 6.88); H (-3.12, -1.11, 4.50); H (-2.57, -2.79, 6.09); H (-2.57, 2.80, 2.64); H (-3.12, 1.11, 4.24); H (-2.12, -3.43, 3.08); H (-0.66, -3.74, 4.01); H (-2.19, -0.33, 1.94); H (-2.19, 0.33, 6.79); H (-2.11, 3.44, 5.66); H (-0.66, 3.75, 4.72); H (0.00, -2.70, 1.22); H (1.60, -2.62, 5.72); H (-0.12, -3.16, 7.26); H (-0.30, -0.99, -0.62); H (-1.12, 1.25, -0.40); H (-0.30, 0.99, 9.36); H (-1.12, -1.25, 9.13); H (1.61, 2.62, 3.01); H (-0.12, 3.16, 1.47); H (0.01, 2.70, 7.51); H (1.87, -1.96, 3.72); H (1.89, -1.29, 8.62); H (1.89, 1.29, 0.11); H (1.88, 1.96, 5.01); H (3.47, 0.27, 2.44); H (2.80, -1.49, 0.96); H (2.80, 1.49, 7.77); H (3.47, -0.27, 6.29)